Computed positions (Å), a relaxed molecule. Atoms in the order of the SMILES, hydrogens last

atom x y z
C1 -2.284 -2.643 4.262
C2 -2.058 -1.717 3.157
C3 -1.865 -0.945 2.245
C4 -1.673 -0.042 1.162
C5 -0.443 0.411 0.829
N6 -0.151 1.335 -0.137
C7 -1.225 1.819 -0.967
C8 1.185 1.379 -0.694
C9 1.408 0.508 -1.933
C10 2.826 0.719 -2.445
C11 1.142 -0.962 -1.637
H12 -2.330 -2.116 5.214
H13 -3.222 -3.180 4.129
H14 -1.482 -3.379 4.322
H15 -2.549 0.277 0.617
H16 0.419 0.051 1.377
H17 -2.020 2.225 -0.341
H18 -1.657 1.032 -1.598
H19 -0.848 2.613 -1.607
H20 1.417 2.419 -0.944
H21 1.883 1.071 0.089
H22 0.709 0.840 -2.706
H23 3.018 1.768 -2.672
H24 3.006 0.138 -3.348
H25 3.554 0.400 -1.695
H26 1.302 -1.569 -2.529
H27 1.822 -1.323 -0.861
H28 0.124 -1.128 -1.289

Bonds of each atom but hydrogen, with their lengths:
C1: C2 1.459, H12 1.089, H13 1.089, H14 1.090
C2: C1 1.459, C3 1.210
C3: C2 1.210, C4 1.423
C4: C3 1.423, C5 1.352, H15 1.080
C5: C4 1.352, N6 1.368, H16 1.083
N6: C5 1.368, C7 1.441, C8 1.448
C7: N6 1.441, H17 1.090, H18 1.097, H19 1.087
C8: N6 1.448, C9 1.531, H20 1.094, H21 1.093
C9: C8 1.531, C10 1.522, C11 1.523, H22 1.094
C10: C9 1.522, H23 1.090, H24 1.089, H25 1.093
C11: C9 1.523, H26 1.091, H27 1.093, H28 1.089

Double bond: C4=C5
Triple bond: C2#C3

C4=C5 E: C3 and N6 on opposite sides

SMILES: CC#C/C=C/N(C)CC(C)C